Distorted molecules, calculated positions (Å), relaxed positions (Å), forces (eV/Å, ±0.009) and work on the way back, half of force times distance (eV). Atoms in the order of the SMILES, hydrogens last

C=C(C)[C@H](O)CF

16
positions, relaxed positions, forces, work
C -0.93 1.05 -1.35 -0.93 1.10 -1.28 -3.31 0.65 9.93 0.36
C -0.28 0.12 -0.60 -0.24 0.10 -0.75 0.69 1.39 -5.28 0.40
C 0.67 -0.63 -1.40 0.76 -0.70 -1.54 2.26 -2.34 -5.36 0.56
C -0.30 -0.26 0.80 -0.43 -0.31 0.68 -31.74 -10.01 -16.12 3.28
O -1.54 0.36 1.27 -1.59 0.29 1.22 0.18 -0.05 -0.92 0.02
C 0.62 0.00 1.33 0.78 0.09 1.51 34.25 12.01 22.26 5.28
F 0.51 -0.32 2.89 0.57 -0.33 2.82 -0.08 -0.37 -2.00 0.07
H -1.72 1.67 -0.62 -1.65 1.65 -0.70 1.91 -1.48 -2.21 0.17
H -0.96 1.38 -2.28 -0.79 1.38 -2.32 0.70 0.52 -4.12 0.14
H 1.80 -0.65 -1.13 1.77 -0.60 -1.14 -1.94 0.33 -0.31 0.04
H 0.43 -1.78 -1.65 0.51 -1.77 -1.51 0.23 2.19 1.02 0.09
H 0.55 -0.15 -2.60 0.78 -0.38 -2.57 0.89 -1.45 3.42 0.32
H -0.53 -1.43 0.67 -0.52 -1.41 0.73 0.34 1.80 0.75 0.04
H -1.68 0.28 2.20 -1.60 0.09 2.16 0.52 -0.38 0.98 0.04
H 0.84 1.25 1.64 0.88 1.17 1.52 -0.94 -3.18 -1.58 0.20
H 1.83 -0.33 1.21 1.69 -0.38 1.16 -3.95 0.37 -0.47 0.28

Sum of the work: 11.30 eV. Energy above the relaxed shape: 9.05 eV

O=C1CC[C@H](c2ccc(C(F)(F)F)cc2)N1

26
positions, relaxed positions, forces, work
O -3.16 1.39 3.08 -3.12 1.34 3.14 1.86 -1.56 0.85 0.10
C -2.20 0.65 2.75 -2.19 0.70 2.71 -8.63 5.14 -6.02 0.21
C -1.20 0.13 3.45 -1.04 0.09 3.49 8.64 -2.12 4.31 0.82
C -0.07 -0.25 2.40 -0.03 -0.30 2.42 -1.46 0.79 -2.51 -0.07
C -0.95 -0.69 1.02 -0.90 -0.56 1.17 2.14 11.43 1.67 0.92
C -0.19 -0.34 -0.26 -0.18 -0.33 -0.13 -3.73 3.44 5.47 0.35
C 0.10 0.96 -0.70 0.11 0.96 -0.56 -4.45 -0.25 8.05 0.54
C 0.92 1.21 -1.61 0.81 1.17 -1.74 3.56 -0.66 -9.18 0.41
C 1.18 0.09 -2.49 1.23 0.07 -2.49 1.36 -0.14 0.21 0.04
C 1.97 0.31 -3.78 2.03 0.29 -3.74 -1.88 -0.75 1.83 -0.01
F 1.76 1.55 -4.19 1.76 1.46 -4.32 -0.55 0.23 -1.46 0.08
F 3.22 0.20 -3.59 3.35 0.28 -3.49 3.91 0.29 1.10 0.32
F 1.76 -0.67 -4.67 1.80 -0.66 -4.65 -1.50 0.50 -0.99 -0.04
C 0.96 -1.19 -2.03 0.95 -1.22 -2.07 1.08 3.73 -1.86 -0.02
C 0.32 -1.32 -0.86 0.24 -1.42 -0.89 1.21 -8.36 -2.45 0.41
N -2.12 0.47 1.34 -1.99 0.37 1.39 15.39 -2.20 9.03 1.34
H -1.44 -0.78 4.06 -1.44 -0.78 4.02 -0.13 0.83 -0.41 0.01
H -0.62 0.90 4.12 -0.67 0.79 4.23 -1.78 -1.39 -0.79 0.08
H 0.54 -1.08 2.65 0.58 -1.17 2.67 0.65 -0.94 0.69 0.06
H 0.63 0.62 2.14 0.63 0.53 2.20 -1.28 -1.04 0.35 0.06
H -1.31 -1.55 1.23 -1.27 -1.60 1.19 -2.39 -6.19 0.35 0.10
H -0.15 1.80 -0.09 -0.23 1.81 0.02 -0.92 0.13 0.43 0.06
H 0.97 2.13 -2.12 1.03 2.17 -2.08 0.67 1.18 0.43 0.05
H 1.29 -1.95 -2.61 1.27 -2.06 -2.66 0.73 -2.51 -1.48 0.17
H 0.13 -2.42 -0.66 0.01 -2.42 -0.56 -0.07 1.41 0.72 0.04
H -2.78 0.39 0.85 -2.74 0.50 0.73 -12.43 -0.98 -8.36 0.20

Sum of the work: 6.22 eV. Energy above the relaxed shape: 6.08 eV

C=CC/C=C/CO[C@H](C=C)S(C)(=O)=O

30
positions, relaxed positions, forces, work
C -4.18 1.60 1.61 -4.18 1.62 1.63 0.63 2.66 0.74 0.03
C -2.98 1.09 1.81 -2.99 1.06 1.81 -0.01 -1.34 0.05 0.02
C -1.75 1.81 2.31 -1.77 1.81 2.28 -1.25 0.91 -2.07 0.04
C -0.71 1.78 1.25 -0.69 1.78 1.24 1.72 -0.60 -0.16 0.02
C 0.49 1.16 1.39 0.49 1.16 1.38 -1.74 0.48 -0.34 0.00
C 1.49 1.08 0.28 1.52 1.11 0.31 2.28 0.31 2.40 0.07
O 1.75 -0.26 -0.13 1.75 -0.25 -0.11 -0.16 0.18 0.14 0.00
C 0.67 -0.81 -0.80 0.69 -0.82 -0.81 2.15 -2.21 -0.67 0.04
C 0.52 -2.29 -0.49 0.54 -2.28 -0.51 -0.59 1.60 -1.17 0.01
C 1.29 -2.90 0.37 1.29 -2.92 0.38 0.70 -1.33 1.36 0.02
S 0.94 -0.57 -2.57 0.94 -0.56 -2.59 0.95 1.07 -0.65 0.01
C 2.54 -1.33 -2.92 2.48 -1.35 -2.91 -3.07 -2.36 -0.27 0.11
O -0.10 -1.27 -3.26 -0.10 -1.28 -3.28 -0.14 -0.19 -0.13 0.00
O 1.13 0.85 -2.80 1.10 0.85 -2.80 -0.28 -0.92 0.31 0.00
H -5.01 1.03 1.28 -5.03 1.04 1.28 -0.61 -0.40 -0.28 0.00
H -4.32 2.71 1.83 -4.35 2.67 1.82 -0.11 -1.59 -0.40 0.04
H -2.87 0.01 1.62 -2.85 0.01 1.60 0.17 0.50 0.09 0.00
H -1.41 1.38 3.19 -1.39 1.36 3.20 0.75 -0.84 1.73 0.02
H -2.04 2.84 2.49 -2.04 2.84 2.50 -0.03 0.25 0.23 0.00
H -0.93 2.28 0.31 -0.91 2.27 0.30 -0.09 -0.02 0.11 0.00
H 0.67 0.64 2.32 0.72 0.65 2.31 0.33 -0.05 -0.09 0.01
H 1.27 1.73 -0.53 1.24 1.72 -0.55 -0.49 0.50 -1.04 0.02
H 2.50 1.43 0.70 2.49 1.44 0.67 -1.22 -0.45 -0.64 0.01
H -0.23 -0.33 -0.65 -0.26 -0.30 -0.63 -2.17 1.31 0.54 0.06
H -0.25 -2.80 -1.05 -0.22 -2.79 -1.08 -0.14 -0.15 -0.05 0.00
H 1.12 -3.96 0.58 1.15 -3.97 0.57 0.17 0.32 -0.07 0.00
H 2.06 -2.40 0.95 2.06 -2.40 0.94 -0.11 0.02 -0.22 0.00
H 2.69 -1.14 -3.95 2.70 -1.15 -3.96 0.27 0.25 -0.67 0.00
H 3.25 -0.94 -2.28 3.24 -0.91 -2.27 1.66 0.90 1.31 0.01
H 2.37 -2.44 -2.76 2.38 -2.42 -2.73 0.42 1.19 -0.12 0.01

Sum of the work: 0.58 eV. Energy above the relaxed shape: 0.58 eV

CSC[C@H](Br)C#N

13
positions, relaxed positions, forces, work
C 1.88 1.12 -0.20 1.73 1.00 -0.42 9.00 1.30 -27.44 2.27
S 1.18 -0.57 -1.15 1.08 -0.51 -1.15 -0.62 1.88 1.31 0.09
C -0.55 -0.31 -0.69 -0.69 -0.33 -0.84 -3.07 -0.91 -7.16 0.76
C -1.00 -1.02 0.46 -1.11 -0.96 0.48 -3.59 -2.10 -0.99 0.12
Br -3.07 -0.95 0.69 -3.06 -0.88 0.66 0.83 0.04 -0.33 0.01
C -0.53 -0.39 1.52 -0.52 -0.30 1.64 8.67 6.91 14.63 1.23
N 0.21 0.13 2.57 -0.04 0.24 2.54 -6.53 -4.33 -9.13 0.72
H 1.22 1.82 -0.78 1.24 1.87 -0.86 1.32 -0.23 0.16 0.00
H 2.76 0.91 -0.71 2.78 1.03 -0.68 2.36 0.67 0.93 0.08
H 1.47 1.06 0.46 1.62 1.01 0.66 -12.30 -2.70 25.62 1.71
H -1.14 0.66 -0.73 -0.97 0.72 -0.87 1.67 -0.34 -0.03 0.13
H -1.21 -0.88 -1.74 -1.21 -0.85 -1.64 1.89 1.44 2.94 0.17
H -0.85 -2.05 0.58 -0.86 -2.02 0.50 0.38 -1.63 -0.51 -0.01

Sum of the work: 7.28 eV. Energy above the relaxed shape: 8.23 eV

C[S@](=O)CCN=O

14
positions, relaxed positions, forces, work
C -2.23 -0.54 0.02 -2.24 -0.52 0.04 -0.60 0.21 0.84 0.01
S -1.06 0.82 0.34 -1.07 0.80 0.33 -0.83 -0.80 0.77 0.01
O -1.09 1.68 -0.83 -1.12 1.69 -0.86 -0.16 1.21 -1.25 0.03
C 0.36 -0.16 0.14 0.41 -0.21 0.13 2.61 -1.97 -0.23 0.12
C 1.66 0.70 0.11 1.62 0.70 0.12 -1.35 0.89 0.49 0.03
N 2.97 0.02 -0.07 2.92 0.01 -0.06 -1.23 -1.80 0.04 0.04
O 2.82 -1.20 -0.14 2.84 -1.19 -0.16 0.64 1.38 0.02 0.01
H -2.09 -0.94 -0.99 -2.07 -0.93 -0.96 0.21 0.05 0.22 0.01
H -3.24 -0.08 0.09 -3.23 -0.08 0.10 0.65 -0.34 0.00 0.00
H -2.10 -1.30 0.82 -2.13 -1.29 0.80 -0.13 0.43 -0.70 0.01
H 0.45 -0.87 1.01 0.45 -0.92 0.96 -0.26 0.46 -0.79 0.01
H 0.33 -0.75 -0.81 0.32 -0.76 -0.81 -0.30 0.43 0.86 0.00
H 1.69 1.24 1.08 1.73 1.27 1.05 0.44 -0.02 -0.74 0.02
H 1.55 1.44 -0.71 1.56 1.43 -0.69 0.32 -0.13 0.48 0.01

Sum of the work: 0.30 eV. Energy above the relaxed shape: 0.30 eV

NC[C@H](COC(F)(F)F)C(=O)O

20
positions, relaxed positions, forces, work
N -1.88 1.85 -0.17 -1.88 1.85 -0.17 -0.01 -0.02 0.00 0.00
C -1.26 0.53 -0.35 -1.26 0.53 -0.35 0.02 0.00 0.02 0.00
C -0.01 0.43 0.53 -0.01 0.43 0.53 0.13 0.04 -0.51 0.00
C 0.80 -0.81 0.23 0.80 -0.81 0.23 0.47 -0.44 -0.56 0.00
O 1.30 -0.76 -1.17 1.24 -0.68 -1.14 -4.23 5.16 3.10 0.38
C 2.00 -1.68 -1.59 2.00 -1.68 -1.59 2.45 -3.29 -1.33 0.00
F 3.13 -1.83 -0.89 3.13 -1.83 -0.89 0.68 -0.39 0.14 0.00
F 1.37 -2.86 -1.54 1.37 -2.86 -1.54 0.00 -0.81 -0.10 0.00
F 2.32 -1.43 -2.84 2.32 -1.43 -2.84 0.39 -0.23 -0.65 0.00
C -0.34 0.45 2.02 -0.34 0.45 2.02 0.03 -0.05 0.09 0.00
O 0.19 -0.29 2.81 0.19 -0.29 2.81 0.01 -0.01 -0.03 0.00
O -1.26 1.34 2.40 -1.26 1.34 2.40 0.03 -0.03 -0.08 0.00
H -1.36 2.55 -0.67 -1.36 2.55 -0.67 0.00 0.01 0.00 0.00
H -2.82 1.86 -0.55 -2.82 1.86 -0.55 0.00 0.00 0.01 0.00
H -1.98 -0.23 -0.04 -1.98 -0.23 -0.04 0.00 0.00 -0.01 0.00
H -0.98 0.32 -1.38 -0.98 0.32 -1.38 0.01 -0.01 -0.02 0.00
H 0.62 1.30 0.33 0.62 1.30 0.33 -0.01 0.04 0.01 0.00
H 0.20 -1.71 0.33 0.20 -1.71 0.33 0.03 0.01 -0.05 0.00
H 1.66 -0.88 0.89 1.66 -0.88 0.89 0.00 -0.01 -0.03 0.00
H -1.61 1.78 1.59 -1.61 1.78 1.59 -0.01 0.01 0.00 0.00

Sum of the work: 0.38 eV. Energy above the relaxed shape: 0.36 eV